# Deprotonation enthalpies of CC#CCC(=O)N(C)CC1CCC1 (calculated, isolated molecules, 298.15 K, machine-learned potential, ±0.6 kcal/mol)

{"ion_formed": "CC#C[CH-]C(=O)N(C)CC1CCC1", "atom": "C", "deprotonation_enthalpy_kcal_per_mol": 362.0}